Enthalpies of isomers (calculated, isolated molecules, 298.15 K)

C9H13F3 (±0.02 eV)

isomer	ΔH relative to the lowest isomer listed (eV)
FC(F)(F)[C@]12CCCC[C@H]1CC2	0.685
FC(F)(F)[C@@H]1C[C@@H]2CCC[C@@H]2C1	0.000
CC(C)/C=C/[C@H]1C[C@@H]1C(F)(F)F	1.514

C14H21N (±0.011 eV)

isomer	ΔH relative to the lowest isomer listed (eV)
C[C@H]1CCCC[C@@H]1CNc1ccccc1	0.000
C[C@H]1CCCC[C@H]1CNc1ccccc1	0.054

C6H12ClF2N3 (±0.02 eV)

isomer	ΔH relative to the lowest isomer listed (eV)
NC[C@@]1(C(F)F)NC[C@@H](Cl)CN1	0.449
C[C@]1(N)N[C@H](Cl)CCN1C(F)F	0.000